# Bond strengths (calculated, gas phase, 298.15 K, ±0.5 kcal/mol)

## CCc1nc(O)cs1

bond: radicals formed; bond dissociation enthalpy (kcal/mol)
C-C: [CH3] + [CH2]c1nc(O)cs1; 74.9
C-H: C[CH]c1nc(O)cs1 + [H]; 83.7
O-H: CCc1nc([O])cs1 + [H]; 83.8
C-H: [CH2]Cc1nc(O)cs1 + [H]; 102.7
C-C: [CH2]C + Oc1cs[c]n1; 104.8
C-O: CCc1n[c]cs1 + [OH]; 115.3
C-H: CCc1nc(O)[c]s1 + [H]; 120.5

## CN=NCC(C)C

C-N: [CH3] + CC(C)CN=[N]; 53.1
C-N: CN=[N] + [CH2]C(C)C; 54.6
C-C: [CH2]N=NC + C[CH]C; 76.6
C-H: CN=N[CH]C(C)C + [H]; 85.8
C-H: [CH2]N=NCC(C)C + [H]; 88.9
C-C: C[CH]CN=NC + [CH3]; 89.2
C-H: CN=NC[C](C)C + [H]; 98.0
C-H: [CH2]C(C)CN=NC + [H]; 101.8

## C#Cc1nc(CO)cs1

C-H: C#Cc1nc([CH]O)cs1 + [H]; 82.0
C-O: C#Cc1nc([CH2])cs1 + [OH]; 82.8
C-C: C#Cc1n[c]cs1 + [CH2]O; 103.1
O-H: C#Cc1nc(C[O])cs1 + [H]; 105.4
C-H: C#Cc1nc(CO)[c]s1 + [H]; 118.6
C-H: [C]#Cc1nc(CO)cs1 + [H]; 130.4
C-C: [C]#C + OCc1cs[c]n1; 137.0

## CSC1CCCC(C)O1

C-S: C[S] + CC1CCC[CH]O1; 71.6
C-S: [CH3] + CC1CCCC([S])O1; 74.6
C-C: CSC1CCC[CH]O1 + [CH3]; 89.5
C-H: CS[C]1CCCC(C)O1 + [H]; 92.2
C-H: [CH2]SC1CCCC(C)O1 + [H]; 94.1
C-H: CSC1CCC[C](C)O1 + [H]; 95.6
C-H: CSC1[CH]CCC(C)O1 + [H]; 98.8
C-H: CSC1C[CH]CC(C)O1 + [H]; 99.1
C-H: CSC1CC[CH]C(C)O1 + [H]; 100.4
C-H: [CH2]C1CCCC(SC)O1 + [H]; 102.9